Acidities (calculated, isolated molecules, 298.15 K, from a machine-learned potential, ±2 kJ/mol)

**Cc1c(C(=O)CF)cnc(C(N)=O)c1C(F)(F)F**

ion formed	atom	deprotonation enthalpy (kJ/mol)
Cc1c(C(=O)[CH-]F)cnc(C(N)=O)c1C(F)(F)F	C	1437.4
Cc1c(C(=O)CF)cnc(C([NH-])=O)c1C(F)(F)F	N	1458.7

**C=CC1CC=CC(=O)C1**

ion formed	atom	deprotonation enthalpy (kJ/mol)
C=CC1[CH-]C(=O)C=CC1	C	1528.5

**CC(C)(C)c1cocc1O**

ion formed	atom	deprotonation enthalpy (kJ/mol)
CC(C)(C)c1cocc1[O-]	O	1463.8

**C=C(C)C1C=CCCC1CN**

ion formed	atom	deprotonation enthalpy (kJ/mol)
C=C(C)C1C=CCCC1C[NH-]	N	1635.3

**Oc1ccc(S)cc1**

ion formed	atom	deprotonation enthalpy (kJ/mol)
Oc1ccc([S-])cc1	S	1426.8
[O-]c1ccc(S)cc1	O	1430.4